Conformers, calculated (isolated molecules, atoms numbered as in the SMILES, hydrogens last, machine-learned potential, ±0.4 kJ/mol)

CC[C@@H]1C=C[C@@H](C(F)(F)F)C=C1:

conformer: shape | energy above the lowest (kJ/mol)
1: C1-C2-C3-C4 62°; C5-C6-C7-F8 -58° | 0.0
2: C1-C2-C3-C4 -171°; C5-C6-C7-F8 -177° | 1.9

CS(=O)(=O)c1cccc(COc2ccnnn2)c1:

1: C1-S2-C5-C6 102°; C8-C9-C10-O11 -66°; C9-C10-O11-C12 -71°; C10-O11-C12-C13 175° | 0.0
2: C1-S2-C5-C6 -90°; C8-C9-C10-O11 113°; C9-C10-O11-C12 -76°; C10-O11-C12-C13 175° | 2.6
3: C1-S2-C5-C6 85°; C8-C9-C10-O11 -114°; C9-C10-O11-C12 77°; C10-O11-C12-C13 -177° | 2.6
4: C1-S2-C5-C6 -88°; C8-C9-C10-O11 -108°; C9-C10-O11-C12 77°; C10-O11-C12-C13 -174° | 2.9

CC#CC(=O)C(=O)[SiH3]:

conformer: shape; energy above the lowest (kJ/mol)
1: C3-C4-C6-O7 0°; 0.0
2: C3-C4-C6-O7 2°; 0.1

COC(=O)[C@H]1CS[C@]2(N(C)c3cc(N)ncc3C(N)=O)CCC[C@H]12:

conformer: shape | energy above the lowest (kJ/mol)
1: C1-O2-C3-O4 0°; O2-C3-C5-C6 107°; S7-C8-N9-C10 50°; C8-N9-C11-C12 67°; C12-C13-N14-H35 -165° | 0.0
2: C1-O2-C3-O4 1°; O2-C3-C5-C6 31°; S7-C8-N9-C10 -53°; C8-N9-C11-C12 -75°; C12-C13-N14-H35 -163° | 11.4
3: C1-O2-C3-O4 3°; O2-C3-C5-C6 32°; S7-C8-N9-C10 -178°; C8-N9-C11-C12 -24°; C12-C13-N14-H35 166°; hydrogen bond N19-H···O4 2.22 Å | 12.5
4: C1-O2-C3-O4 2°; O2-C3-C5-C6 -164°; S7-C8-N9-C10 -69°; C8-N9-C11-C12 35°; C12-C13-N14-H35 -28° | 13.1
5: C1-O2-C3-O4 1°; O2-C3-C5-C6 -45°; S7-C8-N9-C10 -50°; C8-N9-C11-C12 -61°; C12-C13-N14-H35 165° | 17.9

COC(=O)[C@H]1CS[C@]2(N(C)c3cc(N)ncc3C(N)=O)CCC[C@@H]12:

1: C1-O2-C3-O4 1°; O2-C3-C5-C6 -170°; S7-C8-N9-C10 -64°; C8-N9-C11-C12 -69°; C12-C13-N14-H35 164° | 0.0
2: C1-O2-C3-O4 1°; O2-C3-C5-C6 -171°; S7-C8-N9-C10 -65°; C8-N9-C11-C12 -70°; C12-C13-N14-H35 -24° | 1.9
3: C1-O2-C3-O4 -1°; O2-C3-C5-C6 35°; S7-C8-N9-C10 -57°; C8-N9-C11-C12 -61°; C12-C13-N14-H35 -163° | 7.5
4: C1-O2-C3-O4 -2°; O2-C3-C5-C6 -165°; S7-C8-N9-C10 -177°; C8-N9-C11-C12 -35°; C12-C13-N14-H35 -28° | 11.1

COC(=O)[C@H]1CS[C@@]2(N(C)c3cc(N)ncc3C(N)=O)CCC[C@H]12:

1: C1-O2-C3-O4 -1°; O2-C3-C5-C6 135°; S7-C8-N9-C10 -60°; C8-N9-C11-C12 -25°; C12-C13-N14-H35 -25° | 0.0
2: C1-O2-C3-O4 -1°; O2-C3-C5-C6 129°; S7-C8-N9-C10 -67°; C8-N9-C11-C12 -27°; C12-C13-N14-H35 -24° | 5.0
3: C1-O2-C3-O4 -1°; O2-C3-C5-C6 139°; S7-C8-N9-C10 -67°; C8-N9-C11-C12 -28°; C12-C13-N14-H35 26° | 5.2
4: C1-O2-C3-O4 -1°; O2-C3-C5-C6 141°; S7-C8-N9-C10 -59°; C8-N9-C11-C12 -40°; C12-C13-N14-H35 -163° | 9.2
5: C1-O2-C3-O4 -1°; O2-C3-C5-C6 -70°; S7-C8-N9-C10 -59°; C8-N9-C11-C12 -41°; C12-C13-N14-H35 -23° | 13.7